# Deprotonation enthalpies (calculated, isolated molecules, 298.15 K, from a machine-learned potential, ±2 kJ/mol)

## O=C(CCc1ccccc1)NCc1ccncc1

| ion formed | atom | deprotonation enthalpy (kJ/mol) |
| --- | --- | --- |
| O=C(CCc1ccccc1)[N-]Cc1ccncc1 | N | 1460 |
| O=C([CH-]Cc1ccccc1)NCc1ccncc1 | C | 1527 |

## CSC1C(=O)NC(=O)C1C1CCC1

| ion formed | atom | deprotonation enthalpy (kJ/mol) |
| --- | --- | --- |
| CSC1C(=O)[N-]C(=O)C1C1CCC1 | N | 1415 |
| CS[C-]1C(=O)NC(=O)C1C1CCC1 | C | 1455 |
| CSC1C(=O)NC(=O)[C-]1C1CCC1 | C | 1468 |

## O=C1CC(C2CC2)CCN1F

| ion formed | atom | deprotonation enthalpy (kJ/mol) |
| --- | --- | --- |
| O=C1[CH-]C(C2CC2)CCN1F | C | 1523 |